Enthalpies of isomers, calculated (gas phase, 298.15 K)

**C9H17NO4 (±3 kJ/mol)**

| isomer | relative enthalpy (kJ/mol) |
| --- | --- |
| COC(=O)N1C[C@@](O)(C(C)C)C[C@@H]1O | 0.0 |
| COC(=O)[C@@]1(CN)CCO[C@H](CO)C1 | 91.4 |
| COC(=O)[C@@H]1CNC[C@@H](OC)[C@H]1OC | 170.6 |
| OC[C@@H]1C[C@@H](O)CC[C@@](O)(/C=N/O)C1 | 248.1 |
| CO[C@@H](CCO)OC1(C(C)=O)CNC1 | 268.8 |
| O=[N+]([O-])[C@@H]1CCCC(CO)(CO)CC1 | 341.9 |

**C6H14Si (±0.7 kJ/mol)**

| isomer | relative enthalpy (kJ/mol) |
| --- | --- |
| CC(C)/C=C/C[SiH3] | 0.0 |
| CC(C)/C=C\C[SiH3] | 2.6 |

**C11H12NP (±2 kJ/mol)**

| isomer | relative enthalpy (kJ/mol) |
| --- | --- |
| CP(C)c1ccc2ncccc2c1 | 0.0 |
| CP(C)c1ccc2cnccc2c1 | 5.5 |
| CP(C)c1cccc2ccncc12 | 9.9 |
| CP(C)/C=C/c1ccc(C#N)cc1 | 76.5 |
| CP(C)c1cccc(/C=C\C#N)c1 | 79.4 |
| C=C(C)[P@@H]Cc1ccc(C#N)cc1 | 105.5 |
| C=C(C)C[P@@H]c1ccc(C#N)cc1 | 107.8 |
| N#Cc1ccc([P@@H]CC2CC2)cc1 | 149.7 |

**C2H3N5O (±0.8 kJ/mol)**

| isomer | relative enthalpy (kJ/mol) |
| --- | --- |
| O/N=C\n1cnnn1 | 0.0 |
| O/N=C/n1cnnn1 | 4.2 |

**C11H18O (±0.9 kJ/mol)**

| isomer | relative enthalpy (kJ/mol) |
| --- | --- |
| C=C[C@@H](CC)OC/C=C/C(=C)C | 0.0 |
| C=C[C@@H](CC)OC/C=C\C(=C)C | 18.2 |

**C15H25N7 (±1.3 kJ/mol)**

| isomer | relative enthalpy (kJ/mol) |
| --- | --- |
| C=C(NC)c1n[nH]c(/C(N)=C/[C@@]2(N)CC[C@@H]3NCCC[C@@H]32)n1 | 0.0 |
| C=C(NC)c1n[nH]c(/C(N)=C/[C@@]2(N)CC[C@@H]3NCCC[C@H]32)n1 | 4.4 |
| C=C(NC)c1n[nH]c(/C(N)=C/[C@@]2(N)CC[C@H]3NCCC[C@H]32)n1 | 10.7 |
| C=C(NC)c1n[nH]c(/C(N)=C/[C@@]2(N)CC[C@H]3NCCC[C@@H]32)n1 | 11.1 |